Electron affinities of radicals (calculated, isolated molecules, 298.15 K, from a machine-learned potential, ±0.02 eV)

{"radical": "[O]CNCF", "anion": "[O-]CNCF", "electron_affinity_ev": 2.214}
{"radical": "C=CCC=NCC[O]", "anion": "C=CCC=NCC[O-]", "electron_affinity_ev": 2.104}
{"radical": "O=C[CH]N=CCc1ccccc1", "anion": "O=C[CH-]N=CCc1ccccc1", "electron_affinity_ev": 2.047}
{"radical": "CN(C)C1COC([O])C1", "anion": "CN(C)C1COC([O-])C1", "electron_affinity_ev": 2.388}
{"radical": "[O]B(O)n1cccn1", "anion": "[O-]B(O)n1cccn1", "electron_affinity_ev": 3.771}